Conformers (computed, gas phase, atoms numbered as in the SMILES, hydrogens last, ±0.4 kJ/mol)

CC(=O)/C=C/CC#N:

| conformer | shape | energy above the lowest (kJ/mol) |
| --- | --- | --- |
| 1 | C1-C2-C4-C5 -179°; C4-C5-C6-C7 0° | 0.0 |
| 2 | C1-C2-C4-C5 0°; C4-C5-C6-C7 0° | 3.6 |
| 3 | C1-C2-C4-C5 -179°; C4-C5-C6-C7 -125° | 6.9 |

CC(=O)/C=C\CC#N:

| conformer | shape | energy above the lowest (kJ/mol) |
| --- | --- | --- |
| 1 | C1-C2-C4-C5 179°; C4-C5-C6-C7 -179° | 0.0 |
| 2 | C1-C2-C4-C5 -16°; C4-C5-C6-C7 98° | 16.0 |
| 3 | C1-C2-C4-C5 -2°; C4-C5-C6-C7 -144° | 17.1 |

C[C@H]([C@H]1CNCC[C@@H]2CC[C@H]21)n1nc(C(=O)O)c(C(F)(F)F)n1:

| conformer | shape | energy above the lowest (kJ/mol) |
| --- | --- | --- |
| 1 | C1-C2-C3-C4 51°; C1-C2-N12-N13 -92°; N13-C14-C15-O16 -179°; C14-C15-O17-H42 -180°; C14-C18-C19-F20 179° | 0.0 |
| 2 | C1-C2-C3-C4 54°; C1-C2-N12-N13 -98°; N13-C14-C15-O16 -178°; C14-C15-O17-H42 -180°; C14-C18-C19-F20 -61° | 5.6 |
| 3 | C1-C2-C3-C4 51°; C1-C2-N12-N13 80°; N13-C14-C15-O16 3°; C14-C15-O17-H42 -179°; C14-C18-C19-F20 -62° | 7.5 |
| 4 | C1-C2-C3-C4 -51°; C1-C2-N12-N13 47°; N13-C14-C15-O16 3°; C14-C15-O17-H42 -180°; C14-C18-C19-F20 179° | 8.2 |
| 5 | C1-C2-C3-C4 -52°; C1-C2-N12-N13 -137°; N13-C14-C15-O16 180°; C14-C15-O17-H42 0°; C14-C18-C19-F20 -179°; hydrogen bond O17-H···N13 2.15 Å | 8.8 |

C[C@H]([C@@H]1CNCC[C@H]2CC[C@@H]21)n1nc(C(=O)O)c(C(F)(F)F)n1:

| conformer | shape | energy above the lowest (kJ/mol) |
| --- | --- | --- |
| 1 | C1-C2-C3-C4 -159°; C1-C2-N12-N13 -127°; N13-C14-C15-O16 0°; C14-C15-O17-H42 180°; C14-C18-C19-F20 180° | 0.0 |
| 2 | C1-C2-C3-C4 -158°; C1-C2-N12-N13 56°; N13-C14-C15-O16 3°; C14-C15-O17-H42 -180°; C14-C18-C19-F20 59° | 0.1 |
| 3 | C1-C2-C3-C4 -56°; C1-C2-N12-N13 -128°; N13-C14-C15-O16 -6°; C14-C15-O17-H42 179°; C14-C18-C19-F20 -176° | 2.3 |
| 4 | C1-C2-C3-C4 -55°; C1-C2-N12-N13 -128°; N13-C14-C15-O16 -1°; C14-C15-O17-H42 180°; C14-C18-C19-F20 -60° | 2.3 |
| 5 | C1-C2-C3-C4 -158°; C1-C2-N12-N13 55°; N13-C14-C15-O16 1°; C14-C15-O17-H42 -180°; C14-C18-C19-F20 180° | 8.5 |

CC(=O)CC(=O)OC(=O)CC(N)=O:

| conformer | shape | energy above the lowest (kJ/mol) |
| --- | --- | --- |
| 1 | C1-C2-C4-C5 -70°; C2-C4-C5-O6 -7°; C4-C5-O7-C8 -152°; C5-O7-C8-O9 -165°; O7-C8-C10-C11 49° | 0.0 |
| 2 | C1-C2-C4-C5 60°; C2-C4-C5-O6 15°; C4-C5-O7-C8 -154°; C5-O7-C8-O9 -160°; O7-C8-C10-C11 41° | 3.3 |
| 3 | C1-C2-C4-C5 -168°; C2-C4-C5-O6 -103°; C4-C5-O7-C8 163°; C5-O7-C8-O9 163°; O7-C8-C10-C11 -47° | 4.3 |
| 4 | C1-C2-C4-C5 -78°; C2-C4-C5-O6 28°; C4-C5-O7-C8 -47°; C5-O7-C8-O9 -10°; O7-C8-C10-C11 160°; hydrogen bond N12-H···O9 2.00 Å | 4.7 |
| 5 | C1-C2-C4-C5 -33°; C2-C4-C5-O6 112°; C4-C5-O7-C8 -156°; C5-O7-C8-O9 -160°; O7-C8-C10-C11 44° | 5.5 |

CC/C=C/c1cccc(CN)c1:

| conformer | shape | energy above the lowest (kJ/mol) |
| --- | --- | --- |
| 1 | C1-C2-C3-C4 -119°; C3-C4-C5-C6 -165°; C8-C9-C10-N11 -83°; C9-C10-N11-H25 59° | 0.0 |
| 2 | C1-C2-C3-C4 -120°; C3-C4-C5-C6 10°; C8-C9-C10-N11 92°; C9-C10-N11-H25 58° | 0.0 |
| 3 | C1-C2-C3-C4 -118°; C3-C4-C5-C6 -8°; C8-C9-C10-N11 -91°; C9-C10-N11-H25 58° | 0.1 |
| 4 | C1-C2-C3-C4 -121°; C3-C4-C5-C6 167°; C8-C9-C10-N11 -88°; C9-C10-N11-H25 58° | 0.1 |
| 5 | C1-C2-C3-C4 120°; C3-C4-C5-C6 -169°; C8-C9-C10-N11 -43°; C9-C10-N11-H25 -65° | 0.3 |